Reaction energies, computed (gas phase, 298.15 K, machine-learned potential, ±0.5 kcal/mol)

{"reaction": "C=C(O)C(O)C=O + Cl (hydrogen chloride) = O=CC(O)C(O)CCl", "delta_h_kcal_per_mol": -11.0, "delta_g_kcal_per_mol": -0.4}
{"reaction": "N#CC(O)C(O)C(O)CCl = O=CC(O)C(O)CCl + C#N (hydrogen cyanide)", "delta_h_kcal_per_mol": 13.3, "delta_g_kcal_per_mol": 2.2}
{"reaction": "OC(O)C(O)C(O)F = O=CC(O)C(O)F + O (water)", "delta_h_kcal_per_mol": 10.3, "delta_g_kcal_per_mol": -1.5}
{"reaction": "N#CC(O)C(O)C(O)F = O=CC(O)C(O)F + C#N (hydrogen cyanide)", "delta_h_kcal_per_mol": 13.1, "delta_g_kcal_per_mol": 2.4}
{"reaction": "CN=CC(O)C(O)O + O (water) = O=CC(O)C(O)O + CN (methylamine)", "delta_h_kcal_per_mol": 7.0, "delta_g_kcal_per_mol": 5.5}
{"reaction": "O=CC(=O)C(O)O + [H][H] (hydrogen) = O=CC(O)C(O)O", "delta_h_kcal_per_mol": -24.3, "delta_g_kcal_per_mol": -14.8}